Calculated geometry and vibrations (gas phase, Å, at the energy minimum):

COc1ccc(SC)[nH]1, C6H9NOS:

Frequencies (harmonic, cm-1): 63, 70, 121, 144, 194, 202, 260, 297, 357, 437, 446, 547, 633, 675, 677, 717, 746, 840, 958, 973, 990, 999, 1055, 1091, 1164, 1188, 1219, 1253, 1300, 1350, 1401, 1468, 1472, 1479, 1490, 1500, 1519, 1538, 1626, 3030, 3048, 3100, 3143, 3150, 3166, 3256, 3274, 3678
Zero-point energy: 90.5 kcal/mol
Entropy at 298.15 K (vibrations below 60 cm^-1 counted as 60): 410.5 J/(mol K)
Rotational constants (GHz): 4.107, 0.688, 0.643

18
COc1ccc(SC)[nH]1 C6H9NOS
C -1.85 -2.32 -1.55
O -1.57 -1.73 -0.29
C -0.47 -0.96 -0.28
C 0.47 -0.65 -1.24
C 1.41 0.21 -0.60
C 1.03 0.38 0.70
S 1.76 1.27 2.00
C 0.87 2.85 1.89
N -0.14 -0.35 0.88
H -2.00 -1.55 -2.31
H -1.03 -2.97 -1.85
H -2.76 -2.90 -1.43
H 0.48 -0.98 -2.26
H 2.29 0.65 -1.05
H 1.29 3.50 2.65
H 1.03 3.29 0.91
H -0.19 2.71 2.07
H -0.63 -0.46 1.75

COc1ccc([N+](=O)[O-])[nH]1, C5H6N2O3:

Frequencies (harmonic, cm-1): 76, 103, 162, 166, 206, 269, 326, 384, 500, 504, 593, 601, 674, 676, 754, 763, 818, 872, 981, 1007, 1055, 1082, 1184, 1188, 1223, 1263, 1311, 1401, 1432, 1479, 1496, 1503, 1518, 1555, 1580, 1629, 3038, 3112, 3177, 3273, 3285, 3665
Zero-point energy: 74.2 kcal/mol
Entropy at 298.15 K (vibrations below 60 cm^-1 counted as 60): 388.9 J/(mol K)
Rotational constants (GHz): 4.210, 0.759, 0.646

16
COc1ccc([N+](=O)[O-])[nH]1 C5H6N2O3
C -0.18 -0.61 2.79
O -0.85 0.08 1.75
C -0.24 0.00 0.56
C 0.92 -0.62 0.14
C 1.05 -0.34 -1.24
C -0.03 0.43 -1.59
N -0.41 0.99 -2.83
O 0.31 0.79 -3.79
O -1.45 1.65 -2.85
N -0.82 0.64 -0.48
H -0.11 -1.68 2.57
H -0.77 -0.46 3.69
H 0.82 -0.20 2.93
H 1.60 -1.20 0.74
H 1.83 -0.65 -1.91
H -1.67 1.17 -0.48

CP(C)c1ccc(-c2ccc([N+](=O)[O-])cc2)[nH]1, C12H13N2O2P:

Frequencies (harmonic, cm-1): 17, 31, 53, 62, 71, 106, 151, 171, 191, 202, 219, 257, 266, 289, 327, 348, 417, 446, 454, 503, 522, 537, 552, 637, 649, 680, 694, 702, 726, 727, 768, 793, 832, 843, 864, 867, 876, 891, 918, 940, 969, 976, 982, 995, 1031, 1066, 1083, 1126, 1134, 1187, 1204, 1262, 1308, 1318, 1332, 1335, 1344, 1382, 1388, 1436, 1464, 1465, 1467, 1475, 1476, 1481, 1533, 1578, 1604, 1649, 1650, 3031, 3033, 3119, 3120, 3133, 3134, 3187, 3202, 3234, 3235, 3239, 3254, 3652
Zero-point energy: 145.6 kcal/mol
Entropy at 298.15 K (vibrations below 60 cm^-1 counted as 60): 543.3 J/(mol K)
Rotational constants (GHz): 1.562, 0.145, 0.137

30
CP(C)c1ccc(-c2ccc([N+](=O)[O-])cc2)[nH]1 C12H13N2O2P
C -0.07 -0.34 4.62
P -1.35 0.10 3.38
C -1.74 1.80 3.96
C -0.30 0.49 1.95
C 0.76 1.35 1.74
C 1.17 1.22 0.40
C 0.35 0.28 -0.20
C 0.35 -0.24 -1.56
C 0.94 0.50 -2.59
C 0.95 0.03 -3.89
C 0.37 -1.20 -4.16
N 0.37 -1.70 -5.54
O -0.15 -2.79 -5.75
O 0.90 -1.01 -6.39
C -0.23 -1.96 -3.17
C -0.23 -1.48 -1.87
N -0.52 -0.16 0.76
H -0.55 -0.47 5.59
H 0.40 -1.28 4.34
H 0.70 0.43 4.70
H -0.84 2.40 4.09
H -2.27 1.74 4.91
H -2.39 2.29 3.23
H 1.20 2.00 2.49
H 1.99 1.74 -0.08
H 1.37 1.47 -2.37
H 1.40 0.60 -4.69
H -0.66 -2.92 -3.42
H -0.65 -2.09 -1.09
H -1.28 -0.80 0.61

CP(C)c1ccc(C(F)F)[nH]1, C7H10F2NP:

Frequencies (harmonic, cm-1): 16, 27, 92, 109, 135, 176, 201, 212, 260, 290, 352, 381, 437, 462, 557, 591, 653, 694, 706, 727, 792, 797, 832, 870, 892, 919, 963, 975, 1013, 1058, 1067, 1106, 1161, 1256, 1310, 1318, 1333, 1365, 1374, 1427, 1464, 1467, 1476, 1479, 1486, 1491, 1619, 3032, 3034, 3120, 3120, 3122, 3134, 3135, 3241, 3255, 3652
Zero-point energy: 101.8 kcal/mol
Entropy at 298.15 K (vibrations below 60 cm^-1 counted as 60): 454.7 J/(mol K)
Rotational constants (GHz): 2.135, 0.447, 0.439

21
CP(C)c1ccc(C(F)F)[nH]1 C7H10F2NP
C 0.06 -2.87 -0.27
P -0.68 -1.63 0.88
C -2.40 -1.65 0.25
C -0.08 -0.10 0.12
C -0.16 0.43 -1.15
C 0.53 1.67 -1.15
C 1.01 1.86 0.12
C 1.78 2.99 0.68
F 1.09 3.62 1.67
F 2.94 2.55 1.26
N 0.64 0.79 0.88
H -0.18 -2.65 -1.31
H 1.14 -2.88 -0.14
H -0.32 -3.86 -0.01
H -2.44 -1.51 -0.83
H -2.97 -0.86 0.73
H -2.86 -2.60 0.50
H -0.65 -0.03 -1.99
H 0.66 2.35 -1.98
H 2.04 3.72 -0.08
H 0.85 0.66 1.85

CP(C)c1ccc([C@H]2CO2)[nH]1, C8H12NOP:

Frequencies (harmonic, cm-1): 19, 69, 97, 108, 153, 177, 204, 215, 257, 291, 341, 402, 437, 470, 594, 654, 676, 694, 695, 725, 788, 831, 847, 861, 887, 891, 918, 963, 975, 984, 1039, 1060, 1100, 1144, 1162, 1174, 1248, 1265, 1298, 1316, 1331, 1373, 1417, 1465, 1467, 1472, 1476, 1479, 1499, 1526, 1618, 3029, 3032, 3111, 3117, 3118, 3130, 3133, 3155, 3210, 3236, 3252, 3640
Zero-point energy: 117.7 kcal/mol
Entropy at 298.15 K (vibrations below 60 cm^-1 counted as 60): 450.9 J/(mol K)
Rotational constants (GHz): 2.213, 0.486, 0.457

23
CP(C)c1ccc([C@H]2CO2)[nH]1 C8H12NOP
C 2.91 -0.67 -0.98
P 1.31 -1.57 -0.87
C 1.75 -2.77 0.45
C 0.34 -0.38 0.08
C 0.53 0.26 1.30
C -0.60 1.08 1.55
C -1.45 0.93 0.47
C -2.74 1.56 0.16
C -2.96 2.28 -1.10
O -3.48 0.95 -0.91
N -0.87 0.06 -0.40
H 3.66 -1.33 -1.42
H 2.79 0.19 -1.64
H 3.26 -0.33 -0.01
H 2.17 -2.27 1.33
H 0.86 -3.32 0.75
H 2.47 -3.48 0.06
H 1.39 0.14 1.94
H -0.77 1.70 2.41
H -3.35 1.85 1.01
H -3.72 3.05 -1.16
H -2.14 2.35 -1.81
H -1.33 -0.28 -1.23

CP(C)c1ccc([Si](C)(C)C)[nH]1, C9H18NPSi:

Frequencies (harmonic, cm-1): 5, 21, 74, 75, 110, 149, 154, 165, 172, 174, 188, 201, 202, 214, 243, 258, 281, 320, 358, 412, 488, 557, 642, 644, 672, 676, 694, 703, 705, 726, 772, 773, 793, 831, 862, 863, 866, 873, 891, 918, 953, 972, 984, 1063, 1141, 1243, 1255, 1288, 1289, 1296, 1316, 1330, 1350, 1438, 1448, 1457, 1459, 1461, 1464, 1466, 1469, 1471, 1476, 1477, 1480, 1561, 3025, 3025, 3030, 3031, 3032, 3102, 3105, 3113, 3115, 3116, 3118, 3118, 3118, 3132, 3133, 3229, 3244, 3647
Zero-point energy: 156.9 kcal/mol
Entropy at 298.15 K (vibrations below 60 cm^-1 counted as 60): 543.9 J/(mol K)
Rotational constants (GHz): 1.552, 0.316, 0.309

30
CP(C)c1ccc([Si](C)(C)C)[nH]1 C9H18NPSi
C 1.46 0.10 3.98
P 0.08 0.92 3.10
C 0.65 2.66 3.23
C 0.51 0.55 1.39
C 1.67 0.69 0.64
C 1.39 0.22 -0.66
C 0.07 -0.19 -0.72
Si -0.90 -0.90 -2.13
C -2.32 0.25 -2.57
C -1.60 -2.56 -1.64
C 0.26 -1.07 -3.58
N -0.44 0.02 0.55
H 1.41 0.36 5.04
H 1.36 -0.98 3.89
H 2.43 0.40 3.59
H 1.68 2.77 2.88
H 0.00 3.30 2.63
H 0.59 2.98 4.27
H 2.61 1.07 1.00
H 2.08 0.19 -1.49
H -1.95 1.24 -2.85
H -2.99 0.38 -1.72
H -2.90 -0.15 -3.40
H -0.81 -3.25 -1.38
H -2.18 -3.00 -2.45
H -2.27 -2.47 -0.78
H -0.27 -1.50 -4.44
H 0.66 -0.11 -3.88
H 1.09 -1.73 -3.34
H -1.38 -0.17 0.84